Isomers, calculated (isolated molecules, 298.15 K)

C9H10O3 (±0.01 eV)

isomer	relative enthalpy (eV)
CC(=O)C/C(O)=C\c1ccco1	0.094
CC(=O)C/C(O)=C/c1ccco1	0.000

C12H15N8PS (±0.014 eV)

isomer	relative enthalpy (eV)
CN/C(=C\P(C)C)N(C#Cc1cc(N)ncn1)c1nnns1	0.061
CN/C(=C/P(C)C)N(C#Cc1cc(N)ncn1)c1nnns1	0.000

C12H20N2O4S (±0.013 eV)

isomer	relative enthalpy (eV)
CS[C@]1(NC(C)=O)CC[C@H](C(=O)[C@@H](O)NC(C)=O)C1	0.123
CS[C@]1(NC(C)=O)CC[C@H](C(=O)[C@H](O)NC(C)=O)C1	0.008
CS[C@]1(NC(C)=O)CC[C@@H](C(=O)[C@@H](O)NC(C)=O)C1	0.054
CS[C@]1(NC(C)=O)CC[C@@H](C(=O)[C@H](O)NC(C)=O)C1	0.000

C13H14O2 (±0.03 eV)

isomer	relative enthalpy (eV)
CC(=O)OC1=C[C@H](c2ccc(C)cc2)C1	0.855
C=C(C)/C=C/c1cccc(CC(=O)O)c1	0.000
COc1ccc(/C=C/C=C/C(C)=O)cc1	1.066
C=C[C@H]1C(=O)OC[C@@H]1c1ccc(C)cc1	0.091
CC(=O)O[C@H]1C[C@H]1/C=C/c1ccccc1	0.928
COc1ccc([C@H]2CCC=C2C=O)cc1	0.930
CC(=O)/C=C/C(=O)Cc1ccc(C)cc1	0.367
C=CC/C=C/c1cccc(C(=O)OC)c1	0.689
C=C/C=C(/C(C)=O)c1ccc(OC)cc1	1.241
COC(=O)C1=C[C@H](Cc2ccccc2)C1	1.092
O=C[C@H]1CCC(=O)[C@H](c2ccccc2)C1	0.022
CC(=O)O[C@H]1C=C(Cc2ccccc2)C1	0.903

C5H7N3O2S (±0.02 eV)

isomer	relative enthalpy (eV)
CS(=O)(=O)c1ccnc(N)n1	0.064
COC(=O)c1n[nH]nc1SC	0.804
CN(C)c1nc([N+](=O)[O-])cs1	3.081
CS(=O)(=O)c1cnc(N)nc1	0.000
Cc1cnnc(S(N)(=O)=O)c1	1.239
CN(C)c1csc([N+](=O)[O-])n1	3.336
CS(=O)(=O)c1nccc(N)n1	0.215
CS(=O)(=O)c1ccc(N)nn1	1.198

C12H15NO (±0.03 eV)

isomer	relative enthalpy (eV)
C=C(C)c1cccc(CNC(C)=O)c1	0.000
CCC(=O)Nc1cccc(C2CC2)c1	0.384
C=CCC(=O)Nc1cccc(CC)c1	0.137
C=Cc1cccc(NC(=O)CCC)c1	0.053
Cc1cccc(NC(=O)CC2CC2)c1	0.385

C14H15FOSi (±0.03 eV)

isomer	relative enthalpy (eV)
Cc1ccc([SiH2]OCc2ccc(F)cc2)cc1	0.007
COc1ccc([SiH2]Cc2ccc(F)cc2)cc1	1.277
Fc1ccc([SiH2]OCCc2ccccc2)cc1	0.000

C9H14O5 (±0.01 eV)

isomer	relative enthalpy (eV)
COC(=O)[C@H]1CCC[C@H](C(=O)OO)C1	0.000
COC(=O)[C@H]1CCC[C@@H](C(=O)OO)C1	0.004